# Tautomers, computed (isolated molecules, 298.15 K, ±1.6 kJ/mol)

| tautomer A | tautomer B | ΔH (A to B) (kJ/mol) | ΔG (A to B) (kJ/mol) |
| --- | --- | --- | --- |
| CC(O)=CC(=O)S(C)=O | CC(=O)C=C(O)S(C)=O | 11.0 | 10.1 |
| C=C(O)CC(=O)S(C)=O | CC(=O)C=C(O)S(C)=O | -42.2 | -43.4 |
| C=C(O)C=C(O)S(C)=O | CC(=O)C=C(O)S(C)=O | -64.5 | -66.5 |
| CC(=O)CC(=O)S(C)=O | CC(=O)C=C(O)S(C)=O | 3.6 | 4.4 |
| CC(=O)CC(=O)[SiH3] | CC(=O)C=C(O)[SiH3] | -24.5 | -22.5 |
| C=C(O)CC(=O)[SiH3] | CC(=O)C=C(O)[SiH3] | -73.3 | -72.4 |
| C=C(O)C=C(O)[SiH3] | CC(=O)C=C(O)[SiH3] | -68.9 | -70.3 |
| CC(O)=CC(=O)[SiH3] | CC(=O)C=C(O)[SiH3] | -9.4 | -9.5 |
| CC(O)=CC(O)=CC=O | CC(=O)CC(=O)C=CO | -0.5 | -5.9 |
| CC(=O)CC(=O)CC=O | CC(=O)CC(=O)C=CO | -14.4 | -10.5 |
| CC(O)=CC(=O)C=CO | CC(=O)CC(=O)C=CO | -15.1 | -17.3 |
| CC(=O)C=C(O)CC=O | CC(=O)CC(=O)C=CO | -3.2 | -1.3 |
| CCC=C(O)C=C(O)F | CCCC(=O)C=C(O)F | -82.9 | -79.3 |
| CCCC(=O)CC(=O)F | CCCC(=O)C=C(O)F | 23.3 | 29.1 |
| CCC=C(O)CC(=O)F | CCCC(=O)C=C(O)F | -13.8 | -9.0 |
| CCCC(O)=CC(=O)F | CCCC(=O)C=C(O)F | 36.6 | 37.6 |
| CN(C)CC(=O)CC=O | CN(C)CC(=O)C=CO | -14.9 | -11.5 |
| CN(C)C=C(O)CC=O | CN(C)CC(=O)C=CO | -40.9 | -34.9 |
| CN(C)C=C(O)C=CO | CN(C)CC(=O)C=CO | -59.9 | -57.0 |
| CN(C)CC(O)=CC=O | CN(C)CC(=O)C=CO | -2.6 | -3.2 |
| C=C(O)CC(=O)OC | COC(O)=CC(C)=O | -9.5 | -9.2 |
| COC(=O)C=C(C)O | COC(O)=CC(C)=O | 42.1 | 41.4 |
| C=C(O)C=C(O)OC | COC(O)=CC(C)=O | -93.5 | -94.2 |
| COC(=O)CC(C)=O | COC(O)=CC(C)=O | 29.1 | 34.4 |
| C=C(O)C=C(O)SC | CSC(O)=CC(C)=O | -90.1 | -90.8 |
| CSC(=O)CC(C)=O | CSC(O)=CC(C)=O | 12.9 | 15.8 |
| C=C(O)CC(=O)SC | CSC(O)=CC(C)=O | -26.9 | -27.9 |
| CSC(=O)C=C(C)O | CSC(O)=CC(C)=O | 25.6 | 23.8 |
| NC=C(O)CC=O | NCC(=O)C=CO | -40.1 | -40.2 |
| N=CC(O)CC=O | NCC(=O)C=CO | -42.2 | -42.4 |
| NCC(O)=CC=O | NCC(=O)C=CO | -10.6 | -12.4 |
| NC=C(O)C=CO | NCC(=O)C=CO | -46.3 | -48.3 |